## Electron affinities of radicals (calculated, isolated molecules, 298.15 K, machine-learned potential, ±1.5 kJ/mol)

radical  anion   electron affinity (kJ/mol)
PC[S]    PC[S-]  208